Electron affinities of radicals (calculated, gas phase, 298.15 K, ±0.03 eV)

radical: anion | electron affinity (eV)
O=C([N]CCO)c1cccc(O)c1: O=C([N-]CCO)c1cccc(O)c1 | 3.327
[O]CCNC(=O)c1cccc(O)c1: O=C(NCC[O-])c1cccc(O)c1 | 2.732
[O]c1cccc(C(=O)NCCO)c1: O=C(NCCO)c1cccc([O-])c1 | 2.796
O=C([N]CCO)c1cccc([N+](=O)[O-])c1: O=C([N-]CCO)c1cccc([N+](=O)[O-])c1 | 3.678
O=C([N]CCc1ccccc1)c1cccc(F)c1: O=C([N-]CCc1ccccc1)c1cccc(F)c1 | 3.215
O=C([N]CCl)c1cccc(-c2ccccc2)c1: O=C([N-]CCl)c1cccc(-c2ccccc2)c1 | 3.544